Isomers (computed, gas phase, 298.15 K, ±1 kJ/mol)

C12H21NO3S2:

isomer	relative enthalpy (kJ/mol)
CC[C@H]1CS[C@@H](COC2([N+](=O)[O-])CCSCC2)C1	0
CC[C@H]1CS[C@H](COC2([N+](=O)[O-])CCSCC2)C1	5

C16H13F:

isomer	relative enthalpy (kJ/mol)
C=C/C=C/c1cccc(-c2ccc(F)cc2)c1	0
C=C/C=C\c1cccc(-c2ccc(F)cc2)c1	10

C5H7NO:

isomer	relative enthalpy (kJ/mol)
C/C(O)=C/CC#N	0
C/C(O)=C\CC#N	6

C6H14Si:

isomer	relative enthalpy (kJ/mol)
C/C=C/[Si](C)(C)C	0
C/C=C\[Si](C)(C)C	8

C8H7ClN2O2:

isomer	relative enthalpy (kJ/mol)
O=[N+]([O-])/C=N/Cc1ccc(Cl)cc1	0
O=[N+]([O-])/C=N\Cc1ccc(Cl)cc1	5

C13H24BFO2S:

isomer	relative enthalpy (kJ/mol)
CS[C@H]1CCC[C@H](F)[C@H]2CCCCC[C@@]12B(O)O	0
CS[C@H]1CCC[C@@H](F)[C@H]2CCCCC[C@]12B(O)O	2
CS[C@H]1CCC[C@H](F)[C@@H]2CCCCC[C@@]21B(O)O	6
CS[C@H]1CCC[C@@H](F)[C@H]2CCCCC[C@@]12B(O)O	6